# Geometry, computed (gas phase, Å, at the energy minimum)

## O=C(O)/C=C\[C@@H]1C[C@@H]1c1ccncc1, C11H11NO2

Rotational constants (GHz): 1.404, 0.344, 0.309

25
C11H11NO2
H -2.02 2.21 1.21
H -1.63 1.27 -2.21
H 3.01 -0.09 -2.78
C 1.58 0.66 -1.37
C -0.29 -1.95 1.67
C 1.99 0.22 -2.62
H -0.93 -1.13 -0.12
C -0.09 0.51 -3.49
C -0.20 1.52 0.16
O 0.40 -3.07 3.59
C -0.59 0.97 -2.28
H 2.28 0.70 -0.55
H -0.27 0.76 2.24
N 1.18 0.13 -3.68
C -0.61 -0.90 0.90
H 0.69 -2.92 4.50
C -0.58 0.52 1.24
C -1.61 1.42 0.60
C 0.25 1.05 -1.18
H -0.74 0.44 -4.36
O 0.34 -0.84 3.72
H -2.32 0.95 -0.07
H 0.37 2.36 0.54
H -0.37 -2.95 1.28
C 0.17 -1.84 3.07

## O=C(O)/C=C\[C@@H]1C[C@H]1c1ccncc1, C11H11NO2

Rotational constants (GHz): 1.434, 0.316, 0.289

25
C11H11NO2
C -0.67 -1.51 -0.02
H -2.50 1.32 0.84
H 0.17 1.01 -0.71
H -0.55 -2.74 1.74
H 1.39 3.47 1.97
C 1.15 2.83 1.14
H -0.09 -4.81 0.47
C -0.38 1.06 0.21
C -0.49 -2.71 0.66
O 3.02 3.84 0.21
C -0.31 -2.77 -2.04
H 3.57 3.85 -0.59
O 1.97 2.33 -1.07
C -0.23 -3.87 -0.06
H -0.97 -0.38 1.79
C 2.04 2.93 -0.02
H -2.29 0.59 -0.82
C -1.86 0.78 0.15
C -0.58 -1.56 -1.42
C -0.95 -0.27 0.72
H -0.70 -0.67 -2.02
H -0.48 2.03 2.14
N -0.14 -3.93 -1.39
C 0.10 2.00 1.22
H -0.24 -2.82 -3.11

## O=C(O)C[C@@H]1C[C@@H]1/C=C\[C@@H]1CO1, C9H12O3

Rotational constants (GHz): 1.263, 0.825, 0.594

24
C9H12O3
H -1.02 1.39 0.25
H -1.54 -2.93 -1.71
O 1.42 0.00 2.17
O -0.81 -0.10 2.36
H 1.27 -1.74 0.50
C -0.84 -1.75 0.04
C 0.46 -0.10 -1.52
C -0.69 -2.40 -1.30
H 0.27 -2.82 -1.54
H 1.65 1.61 -1.34
H -1.81 -1.79 0.50
H 0.27 -2.64 1.64
H 0.60 3.86 -0.74
C -0.11 1.87 -0.11
C 0.73 1.12 -1.05
H -0.92 3.88 0.30
C 0.22 -0.54 1.92
H 1.18 -0.55 -2.20
C 0.31 -1.75 1.01
H -1.70 -0.45 -1.51
H 1.25 0.83 2.64
C -0.06 3.33 -0.05
O 0.61 2.56 0.94
C -0.76 -0.90 -1.21

## O=C(O)C[C@@H]1C[C@@H]1/C=C\[C@H]1CO1, C9H12O3

Rotational constants (GHz): 1.176, 0.716, 0.511

24
C9H12O3
H 1.83 0.96 -1.16
H -0.91 -3.39 -0.61
H 0.32 -1.57 3.46
H 1.86 -1.90 2.51
C -0.13 1.57 -0.36
C 1.12 -1.18 2.84
H -0.09 -0.49 -2.24
H -1.13 3.07 -1.67
O -0.81 -2.72 -1.31
O -1.48 -1.44 0.40
C -1.06 -0.42 -1.75
H -2.25 1.07 -0.67
C -0.59 2.14 -1.67
H -1.81 -0.62 -2.52
C 0.88 0.01 2.02
H 2.63 -0.22 0.76
C -1.15 -1.54 -0.75
C 1.19 0.89 -0.28
C 1.64 0.22 0.78
H 0.06 1.99 -2.52
H -0.10 0.46 2.09
H -0.42 2.11 0.53
C -1.27 0.92 -1.11
O 1.65 0.08 3.24

## O=C(O)C[C@@H]1C[C@H]1/C=C/[C@@H]1CO1, C9H12O3

Rotational constants (GHz): 1.696, 0.359, 0.313

24
C9H12O3
H -0.65 0.47 -1.22
H -2.86 -2.48 -0.72
C 0.24 0.74 0.74
O 3.73 1.70 0.87
C -0.82 0.28 -0.17
H 0.09 0.53 1.79
O 0.05 -3.19 -0.55
O -1.08 -3.52 -2.46
C -1.96 -1.91 -0.97
H 2.19 1.63 2.33
C 2.36 1.86 1.29
C 1.33 1.40 0.35
H -3.01 0.59 -0.46
C -0.88 -2.92 -1.27
C -1.57 -0.99 0.15
H 1.51 1.61 -0.70
H 3.06 3.53 0.04
H -2.46 0.71 1.27
H 3.62 3.61 1.79
H -2.18 -1.36 -1.88
C -2.27 0.33 0.28
H -0.37 -4.17 -2.56
C 3.21 3.02 0.98
H -1.28 -1.48 1.07

## O=C(O)C[C@@H]1C[C@@H]1/C=C/Cc1ccccc1, C14H16O2

Rotational constants (GHz): 0.779, 0.345, 0.275

32
C14H16O2
H 1.81 1.26 3.42
H 0.16 0.48 5.09
C 0.42 1.22 1.78
C 1.66 -1.94 -2.07
H -3.52 0.26 -1.68
O -1.79 0.27 -3.13
C 1.31 0.59 -1.53
H -0.56 -1.23 -0.70
H -2.17 0.01 4.41
C -1.87 -0.45 -2.16
H -1.19 1.07 0.38
H 2.31 -2.56 -2.68
O -2.93 -0.40 -1.32
H -2.84 0.31 2.03
C 0.33 -1.54 -2.64
C -1.83 0.51 2.35
H -1.37 -2.44 -1.67
H 0.84 1.49 -1.91
C 1.42 1.66 0.74
C 1.68 0.55 -0.24
C -0.90 0.95 1.41
H 1.70 -2.15 -1.01
C 0.79 1.05 3.11
H 1.05 2.53 0.21
H 2.15 -0.34 0.15
H 2.35 1.94 1.24
H 1.89 -0.24 -3.44
H 0.11 -1.85 -3.65
C 1.44 -0.52 -2.50
C -0.14 0.61 4.06
C -1.45 0.34 3.68
C -0.86 -1.48 -1.72